**Calculated isomers of C7H9NO2 (gas phase, 298.15 K, ±1.9 kJ/mol)**

isomer: enthalpy above the lowest of these (kJ/mol)
- OCc1ccc([C@@H]2CO2)[nH]1: 111
- C=CO[C@@H](/C=C/C#N)OC: 174
- N#C[C@@H](O)C(=O)CC1CC1: 105
- OCc1cccnc1CO: 0